A distorted molecule: calculated positions (Å), displacements from the relaxed shape (Å), forces (eV/Å, ±0.009) and work on the way back, half of force times distance (eV); atoms in the order of the SMILES, hydrogens last

## O=C1[C@@H](Br)CC[C@@H]1c1ccccc1

24
positions, displacements, forces, work
O 0.364 0.204 -2.605 -0.042 -0.105 0.042 -0.014 5.550 -5.404 0.405
C 0.409 -0.614 -1.825 0.063 -0.070 -0.023 0.256 -3.280 4.197 -0.075
C -0.306 -1.934 -2.073 0.107 -0.072 -0.141 -1.507 0.042 4.966 0.432
Br 0.675 -3.202 -2.947 -0.068 -0.151 0.021 1.064 -1.189 -1.309 -0.040
C -0.506 -2.427 -0.543 0.048 -0.070 -0.038 1.619 5.991 -1.573 0.141
C 0.671 -1.850 0.178 -0.064 0.026 0.004 3.806 0.024 0.939 0.120
C 1.016 -0.337 -0.390 0.035 0.142 0.011 -0.491 -7.693 -1.268 0.562
C 0.347 0.691 0.283 -0.018 0.012 -0.079 -3.828 -0.116 4.450 0.142
C -0.680 0.562 1.421 -0.155 0.062 0.003 4.424 -2.521 -3.735 0.427
C -1.058 1.640 2.129 0.011 0.043 0.047 -4.017 -3.272 2.084 0.043
C -0.825 2.884 1.743 -0.088 -0.002 0.051 5.695 -4.788 -7.326 0.433
C 0.063 3.002 0.636 -0.082 -0.074 0.003 0.960 2.557 -0.669 0.135
C 0.637 1.911 -0.087 -0.052 -0.071 -0.060 -3.748 3.699 4.464 0.168
H -1.271 -1.717 -2.486 0.054 0.044 0.023 -0.178 -0.067 -0.817 0.016
H -1.237 -2.015 0.072 0.185 -0.155 0.138 -2.639 1.557 -0.282 0.384
H -0.656 -3.352 -0.335 0.049 0.080 0.106 -0.270 -6.457 0.331 0.247
H 0.712 -1.942 1.302 0.043 -0.056 0.042 -0.742 0.386 -1.035 0.048
H 1.543 -2.504 -0.055 -0.012 0.029 0.056 -0.138 0.634 -0.226 -0.004
H 2.097 -0.328 -0.542 0.054 -0.057 -0.008 -0.164 0.747 0.321 0.027
H -0.791 -0.507 1.621 0.006 -0.013 -0.123 -0.803 0.697 0.715 0.051
H -1.878 1.408 2.848 -0.126 -0.028 -0.057 0.973 0.452 0.030 0.068
H -1.046 3.671 2.145 0.111 -0.066 -0.064 -2.913 8.115 4.666 0.579
H 0.456 4.079 0.314 0.044 0.004 -0.006 -1.159 -2.328 0.769 0.032
H 1.273 2.058 -0.795 -0.094 -0.074 0.061 3.813 1.261 -4.287 0.357

Sum of the work: 4.698 eV. Energy above the relaxed shape: 4.627 eV